Geometry, calculated (isolated molecules, Å, at the energy minimum):

26
C8H9N7O2
H 1.158 -4.715 -1.141
H -0.906 -1.466 0.016
C 0.990 -0.980 0.367
O 1.843 -0.193 0.740
C -0.991 0.484 0.548
C -0.810 4.411 -0.504
N 0.172 3.672 -1.045
C -1.691 2.732 0.689
N -2.860 1.083 1.781
C -0.728 1.831 0.200
H 1.681 0.963 -0.626
H 1.924 2.257 -1.730
C 0.463 -4.555 -0.313
N -2.707 2.329 1.517
H -0.836 5.445 -0.822
H 2.071 -2.488 -0.658
N 1.278 1.689 -1.205
N -2.034 0.141 1.275
O 0.183 -3.177 -0.153
C 1.334 -2.438 0.151
H 1.814 -2.792 1.068
N -1.723 4.041 0.365
H -0.479 -5.047 -0.530
C 0.264 2.402 -0.678
N -0.301 -0.656 0.088
H 0.890 -4.972 0.601
SMILES: COCC(=O)Nc1nnnc2ncnc(N)c12

36
C10H13F3N4O3S3
S -2.525 -1.251 3.150
H -1.006 1.180 2.015
H 2.155 -1.115 -1.116
C 0.290 0.388 0.479
H 0.984 -0.704 -3.216
H -1.183 -0.556 -2.371
N -3.271 -2.135 0.898
H -0.947 -2.359 0.048
F 3.272 -0.087 -3.375
H 1.507 1.789 -0.516
F 3.265 1.733 -2.226
N -4.156 -1.405 2.912
O -0.967 1.704 -0.948
C 0.794 -0.032 -2.386
C 1.971 -0.083 -1.408
N -0.938 -2.041 1.011
F 4.344 0.002 -1.523
H 0.539 2.014 1.909
H -1.737 -0.052 -0.204
C 1.648 0.764 -0.165
C 3.224 0.397 -2.123
O 0.258 -0.883 2.809
C -0.798 0.332 -0.612
C -2.188 -1.836 1.566
C -4.342 -1.879 1.708
C -0.247 1.542 1.325
H -5.341 -2.062 1.344
S 2.985 0.953 1.051
S 0.398 -1.167 1.419
H -0.237 3.333 0.047
N -0.420 -0.482 -1.712
H -1.850 2.819 0.561
C -0.863 2.469 0.260
O 1.494 -1.923 0.913
H 0.693 0.985 -2.778
H 3.195 -0.351 1.258
SMILES: O=S(=O)(Nc1ncns1)[C@]12CCO[C@H]1NC[C@@H](C(F)(F)F)[C@@H]2S

38
C11H16F6N2O3
H 0.012 -0.846 1.952
H -0.658 -2.658 -1.205
H 1.130 2.382 -2.065
C -1.282 -1.762 -1.113
C 0.079 -0.743 0.873
H 1.708 -2.219 1.144
F -1.992 -1.908 2.473
N 2.419 -0.497 0.149
H -1.748 -1.478 -3.661
C 1.419 2.750 -1.074
O 1.047 1.248 1.843
H 0.459 3.483 0.538
N 0.228 2.988 -0.311
H 1.980 3.673 -1.169
C 1.372 -1.499 0.405
C 0.277 1.703 2.829
F -0.941 -3.374 1.296
F -2.966 -2.830 0.794
O 2.327 1.798 -0.499
H -0.074 -2.029 -3.415
F 0.955 1.630 3.965
F -0.075 2.991 2.664
H 1.203 0.290 -1.306
C -0.757 -1.182 -3.308
C -0.510 1.767 0.011
O -0.810 -0.746 -1.964
H -1.347 2.015 0.662
C 1.632 0.604 -0.346
C -1.271 -1.243 0.321
H -2.003 -0.437 0.399
H -0.912 1.343 -0.909
H -2.302 -2.042 -1.392
F -0.869 1.025 2.982
H -0.396 -0.349 -3.903
H 2.836 -0.211 1.029
C -1.796 -2.341 1.226
C 0.438 0.737 0.614
H 1.190 -2.034 -0.526
SMILES: COC[C@H]([C@H]1CN[C@@H]2OCNC[C@]21OC(F)(F)F)C(F)(F)F